Heats of reaction (calculated, gas phase, 298.15 K, ±1 kcal/mol)

reaction	ΔH (kcal/mol)	ΔG (kcal/mol)	log10 K
COC(=O)COC(=O)C(O)c1ccccc1 + nitric acid (O[N+](=O)[O-]) -> COC(=O)COC(=O)C(O)c1ccc([N+](=O)[O-])cc1 + water (O)	-30.5	-29.0	21.2
COC(=O)COC(=O)C(O)c1ccccc1 -> COC(=O)COC(=O)C(=O)c1ccccc1 + hydrogen ([H][H])	19.4	10.3	-7.5
COC(=O)COC(=O)C(O)c1ccccc1 + nitric acid (O[N+](=O)[O-]) -> COC(=O)COC(=O)C(O)c1ccccc1[N+](=O)[O-] + water (O)	-26.4	-24.6	18.0
COC(=O)COC(=O)C(O)c1ccccc1 + chlorine (ClCl) -> COC(=O)C(Cl)OC(=O)C(O)c1ccccc1 + hydrogen chloride (Cl)	-24.3	-23.8	17.4